Conformers, calculated (isolated molecules, atoms numbered as in the SMILES, hydrogens last, ±0.4 kJ/mol)

Cn1c(CN)cnc1C(F)(F)F:

conformer: shape, ΔE (kJ/mol)
1: N2-C3-C4-N5 -63°; C3-C4-N5-H18 180°; N7-C8-C9-F10 -127°, 0.0
2: N2-C3-C4-N5 71°; C3-C4-N5-H18 -64°; N7-C8-C9-F10 126°, 6.2
3: N2-C3-C4-N5 -170°; C3-C4-N5-H18 67°; N7-C8-C9-F10 -124°, 9.4
4: N2-C3-C4-N5 -84°; C3-C4-N5-H18 55°; N7-C8-C9-F10 3°, 13.0

Cn1c(CO)cc(C=O)c1O[C@H](CO)OB(O)O:

1: N2-C3-C4-O5 168°; C3-C4-O5-H24 -58°; C6-C7-C8-O9 178°; C7-C10-O11-C12 -61°; C10-O11-C12-C13 -77°; hydrogen bond O18-H···O9 1.78 Å, 0.0
2: N2-C3-C4-O5 -68°; C3-C4-O5-H24 178°; C6-C7-C8-O9 -179°; C7-C10-O11-C12 -66°; C10-O11-C12-C13 -89°, 8.5
3: N2-C3-C4-O5 -68°; C3-C4-O5-H24 -56°; C6-C7-C8-O9 12°; C7-C10-O11-C12 76°; C10-O11-C12-C13 55°, 13.5
4: N2-C3-C4-O5 67°; C3-C4-O5-H24 -178°; C6-C7-C8-O9 -3°; C7-C10-O11-C12 -74°; C10-O11-C12-C13 -70°, 22.3
5: N2-C3-C4-O5 -63°; C3-C4-O5-H24 180°; C6-C7-C8-O9 -2°; C7-C10-O11-C12 -72°; C10-O11-C12-C13 -65°, 24.6